Computed electron affinities of radicals (isolated molecules, 298.15 K, ±0.5 kcal/mol)

| radical | anion | electron affinity (kcal/mol) |
| --- | --- | --- |
| CP(C)C[CH]C#N | CP(C)C[CH-]C#N | 36.8 |
| N#CC(C[NH])CBr | N#CC(C[NH-])CBr | 38.0 |
| N#C[C](Cl)C[SiH3] | N#C[C-](Cl)C[SiH3] | 42.8 |
| N#C[C](F)CC(=O)O | N#C[C-](F)CC(=O)O | 56.9 |
| N#C[C](CS)B(O)O | N#C[C-](CS)B(O)O | 58.3 |
| N#C[C](CC=O)C(F)F | N#C[C-](CC=O)C(F)F | 63.3 |
| N#C[C](Br)C[N+](=O)[O-] | N#C[C-](Br)C[N+](=O)[O-] | 64.1 |
| N#CC([CH]C=O)C(F)F | N#CC([CH-]C=O)C(F)F | 67.2 |
| N#CC(F)[CH]C(=O)O | N#CC(F)[CH-]C(=O)O | 69.4 |
| N#C[C](CF)C(N)=O | N#C[C-](CF)C(N)=O | 69.7 |
| N#CC(C[S])B(O)O | N#CC(C[S-])B(O)O | 72.2 |
| N#CC(CF)C([NH])=O | N#CC(CF)C([NH-])=O | 86.7 |
| N#CC(CBr)C([NH])=O | N#CC(CBr)C([NH-])=O | 88.4 |
| N#CC(CS)B([O])O | N#CC(CS)B([O-])O | 89.8 |
| N#CC(F)CC([O])=O | N#CC(F)CC(=O)[O-] | 96.0 |